**Effects of one substituent, calculated (isolated molecules, 298.15 K, ±0.5 kcal/mol)**

**Bond dissociation enthalpy**

substituent: molecule; product; bond dissociation enthalpy (kcal/mol)
acetamido: CC(=O)NC1CCN(Cl)C(=O)C1; CC(=O)NC1[CH]C(=O)N(Cl)CC1 + [H]; 96.1
ethyl: CCC1CCN(Cl)C(=O)C1; CCC1[CH]C(=O)N(Cl)CC1 + [H]; 94.8
dimethylamino: CN(C)C1CCN(Cl)C(=O)C1; CN(C)C1[CH]C(=O)N(Cl)CC1 + [H]; 95.0
nitro: O=C1CC([N+](=O)[O-])CCN1Cl; O=C1[CH]C([N+](=O)[O-])CCN1Cl + [H]; 96.5
vinyl: C=CC1CCN(Cl)C(=O)C1; C=CC1[CH]C(=O)N(Cl)CC1 + [H]; 95.3
hydroxy: O=C1CC(O)CCN1Cl; O=C1[CH]C(O)CCN1Cl + [H]; 96.3
methoxy: COC1CCN(Cl)C(=O)C1; COC1[CH]C(=O)N(Cl)CC1 + [H]; 96.1
tert-butyl: CC(C)(C)C1CCN(Cl)C(=O)C1; CC(C)(C)C1[CH]C(=O)N(Cl)CC1 + [H]; 93.6

benzyl: FC(F)(F)N1CCN(Cc2ccccc2)CC1; FC(F)(F)N1C[CH]N(Cc2ccccc2)CC1 + [H]; 93.5
hydroxy: ON1CCN(C(F)(F)F)CC1; ON1[CH]CN(C(F)(F)F)CC1 + [H]; 96.7
cyclopropyl: FC(F)(F)N1CCN(C2CC2)CC1; FC(F)(F)N1C[CH]N(C2CC2)CC1 + [H]; 95.6
ethynyl: C#CN1CCN(C(F)(F)F)CC1; C#CN1[CH]CN(C(F)(F)F)CC1 + [H]; 94.9
carboxy: O=C(O)N1CCN(C(F)(F)F)CC1; O=C(O)N1[CH]CN(C(F)(F)F)CC1 + [H]; 95.0
vinyl: C=CN1CCN(C(F)(F)F)CC1; C=CN1[CH]CN(C(F)(F)F)CC1 + [H]; 93.2
acetamido: CC(=O)NN1CCN(C(F)(F)F)CC1; CC(=O)NN1[CH]CN(C(F)(F)F)CC1 + [H]; 95.2
hydroxymethyl: OCN1CCN(C(F)(F)F)CC1; OCN1[CH]CN(C(F)(F)F)CC1 + [H]; 94.4

**Deprotonation enthalpy**

substituent: molecule; product; deprotonation enthalpy (kcal/mol)
2-oxopropyl: C=CCC(O)CC(C)=O; C=CCC([O-])CC(C)=O; 362.2
cyano: C=CCC(O)C#N; C=CCC([O-])C#N; 354.0
acetyl: C=CCC(O)C(C)=O; C=CCC([O-])C(C)=O; 365.3
trimethylsilyl: C=CCC(O)[Si](C)(C)C; C=CCC([O-])[Si](C)(C)C; 368.9
H: C=CCCO; C=CCC[O-]; 375.1
aminomethyl: C=CCC(O)CN; C=CCC([O-])CN; 367.3
fluoromethyl: C=CCC(O)CF; C=CCC([O-])CF; 365.2